Computed bond lengths and angles of C[C@@]1(N(c2nnn[nH]2)[Si](C)(C)C)C[C@H](N)[C@@]1(C(F)F)S(C)(=O)=O (gas phase, atoms numbered as in the SMILES, hydrogens last)

bond,length (Å)
C1-C2,1.528
C2-N3,1.461
N3-C4,1.389
C4:N5,1.321
N5:N6,1.356
N6:N7,1.287
N7:N8,1.348
N3-Si9,1.799
Si9-C10,1.859
Si9-C11,1.860
Si9-C12,1.873
C2-C13,1.548
C13-C14,1.539
C14-N15,1.445
C14-C16,1.555
C16-C17,1.522
C17-F18,1.361
C17-F19,1.352
C16-S20,1.809
S20-C21,1.766
S20=O22,1.432
S20=O23,1.440
C16-C2,1.610
N8:C4,1.343

angle,value (degrees)
C1-C2-N3,111.2
C1-C2-C13,109.2
C1-C2-C16,113.2
N3-C2-C13,116.5
N3-C2-C16,117.9
C13-C2-C16,86.6
C2-N3-C4,115.7
C2-N3-Si9,128.4
C4-N3-Si9,111.5
N3-C4-N5,124.8
N3-C4-N8,127.4
N5-C4-N8,107.8
C4-N5-N6,106.2
N5-N6-N7,110.9